## Geometry (computed, isolated molecules, Å, at the energy minimum)

19
C8H8O3
C 0.838 1.085 1.591
C -1.055 -2.044 -2.224
H 1.369 0.215 1.941
C -1.845 -1.770 -3.091
C 0.005 1.836 2.530
C 0.074 -1.244 -0.132
H -2.543 -1.537 -3.857
H 0.008 0.294 -1.697
H 0.874 -2.559 -1.599
O 0.597 2.393 -0.379
H -0.044 1.513 3.560
C 0.527 1.157 0.135
C 0.193 0.113 -0.648
H 0.942 2.961 0.330
H -0.414 -3.251 -0.619
O 0.148 -1.538 1.051
C -0.107 -2.359 -1.161
H -0.846 2.386 2.149
O 1.281 2.348 2.119
SMILES: C#CCC(=O)/C=C(/O)[C@@H]1CO1

42
C17H21N3O
C -1.722 -3.509 -1.080
O -1.559 -1.990 -2.957
H -0.977 -0.129 -1.100
H 2.370 -0.857 -0.197
C 0.489 0.807 1.015
C -0.692 -1.175 -0.960
H 0.940 6.882 0.782
H 0.298 -2.049 -3.873
C -0.421 -1.404 0.525
H -1.609 0.718 1.590
C -0.997 2.718 1.351
N 0.668 -0.581 1.058
H 0.811 -2.342 -1.687
C 1.322 3.079 0.759
H -2.606 -4.044 -1.426
H -2.425 -3.178 0.938
H -1.331 -1.084 1.035
H 2.690 -0.550 1.525
C -1.799 -2.060 -1.552
C 1.013 5.804 0.781
C 1.522 1.680 0.728
H -0.346 -0.423 -3.522
C -0.240 -1.443 -3.149
C 0.057 3.620 1.064
C -0.292 -2.883 0.871
H -1.511 -4.659 0.730
H -2.789 -1.647 -1.352
C -0.787 1.368 1.333
N 0.433 -1.419 -1.870
H 3.352 3.603 0.228
C 2.369 3.993 0.472
H 0.564 -3.343 0.372
C 2.022 -1.047 0.823
C -1.558 -3.612 0.431
H 2.503 1.316 0.463
H -1.975 3.108 1.601
H -0.865 -3.981 -1.566
H -0.128 -2.978 1.945
H -1.032 5.479 1.301
H 2.075 -2.112 1.022
N 2.239 5.299 0.478
C -0.078 5.025 1.070
SMILES: CN(c1ccc2ccncc2c1)[C@@H]1CCC[C@@H]2OCN[C@@H]21

42
C17H21N3O
C 2.664 2.094 3.910
O -0.787 0.632 -3.954
H -1.301 0.979 1.840
H 0.002 2.420 3.311
N 4.557 0.671 3.479
H 0.989 -0.383 -4.078
H -0.648 -2.962 -0.467
H -1.763 1.430 -2.322
C 1.849 1.323 3.053
C 0.480 1.590 2.807
H 1.157 1.363 -3.753
H 0.490 -2.929 0.873
C 0.346 -0.323 1.296
C 2.434 0.210 2.415
C -0.724 -0.390 -1.897
H -1.420 0.596 -0.157
H -2.594 -2.108 -0.906
N -0.467 -1.124 0.485
C 0.585 0.465 -3.526
H 2.254 2.955 4.422
C -1.597 0.454 -2.805
H -3.565 0.382 -3.696
H 0.942 -2.209 -0.689
H -3.822 0.660 -1.274
H -4.537 -0.869 -1.732
H 4.277 -0.900 2.200
C -1.304 -0.434 -0.498
H 2.171 -1.426 1.047
C 3.803 -0.050 2.681
H 4.621 2.312 4.740
C 0.121 -2.365 0.018
C 3.976 1.739 4.088
C -2.701 -1.058 -0.620
H -0.704 -1.404 -2.313
C -2.934 -0.205 -3.029
C 1.676 -0.599 1.535
H 0.665 1.056 -1.582
N 0.602 0.185 -2.098
H -3.177 -1.045 0.361
H -2.784 -1.185 -3.487
C -0.244 0.790 1.969
C -3.588 -0.341 -1.647
SMILES: CN(c1ccc2ccncc2c1)[C@@H]1CCC[C@@H]2OCN[C@H]21

42
C17H21N3O
H -1.868 -2.420 -3.325
H 0.391 1.627 4.935
H 0.406 -0.594 -1.020
H -1.296 2.660 0.880
C -0.357 0.208 1.187
H -0.795 2.837 -0.799
H 2.243 -0.522 -2.633
O -0.172 -1.283 -3.733
H -0.868 -1.644 0.191
C -0.076 -2.144 4.712
H -0.658 -3.049 2.184
C 0.138 0.446 -1.206
C -0.867 0.454 -2.361
C -0.017 -0.010 3.582
H -0.939 0.469 -4.510
H -0.201 -3.218 4.705
H 3.028 1.002 -3.013
H 0.064 1.849 2.509
C -0.244 0.142 -3.727
H 2.117 1.106 -0.705
H 1.537 0.250 -4.889
H -0.609 -2.379 -2.070
N -0.491 0.951 0.016
H -2.663 -0.448 -2.697
H -1.406 1.402 -2.372
C -0.572 -1.204 1.133
C -1.146 -1.784 -2.812
C -0.480 -1.984 2.251
H 0.424 2.826 0.481
C -0.529 2.389 0.157
C 0.256 0.553 4.856
C 1.440 1.165 -1.560
H 1.252 2.225 -1.751
C 1.131 0.718 -3.992
H 1.017 1.784 -4.208
N -1.813 -0.655 -2.190
C 0.195 -1.484 5.883
H 0.289 -2.025 6.815
N 0.362 -0.138 5.968
C -0.097 0.785 2.414
C -0.189 -1.408 3.514
C 2.063 0.541 -2.802
SMILES: CN(c1ccc2ccncc2c1)[C@@H]1CCC[C@H]2OCN[C@@H]12

42
C17H21N3O
H -4.501 1.071 0.682
C -1.369 -0.169 0.081
C 4.517 -2.750 0.363
H -2.249 1.685 3.817
H -1.065 2.908 3.286
C -1.721 2.103 2.961
H 0.524 -0.907 1.758
N 5.249 -2.210 -1.866
C -2.538 -0.343 -0.918
H -4.345 2.581 -0.212
H 1.886 -0.088 -2.242
H -0.177 1.487 1.794
C -2.560 1.937 0.827
H 4.039 -0.999 -2.984
C 1.032 -0.411 -0.294
C -3.827 1.662 0.059
C 5.415 -2.833 -0.669
O -2.727 2.619 2.058
H 6.321 -3.417 -0.570
C -0.167 1.157 -1.685
C -1.908 0.636 1.250
C 3.157 -1.326 -1.037
H 2.489 -2.293 2.159
N -0.966 1.065 2.276
H -1.129 -1.170 0.437
H -0.967 1.884 -1.621
H -4.315 0.543 -1.726
H -2.163 -0.760 -1.853
C 2.352 -1.821 1.195
C 1.997 -0.551 -1.272
H -0.317 0.552 -2.587
C 1.241 -1.058 0.963
C 4.161 -1.492 -2.024
H -2.683 0.033 1.738
C -3.422 0.885 -1.203
H 0.767 1.705 -1.794
H -1.863 2.503 0.192
H -3.179 -1.112 -0.479
H 4.701 -3.268 1.294
C 3.344 -1.982 0.197
H -2.918 1.568 -1.887
N -0.114 0.378 -0.465
SMILES: CN(c1ccc2ccncc2c1)[C@@H]1CCC[C@H]2OCN[C@H]12

22
C8H11NOS
C 1.261 -0.402 0.958
H 2.003 -0.581 1.728
C -1.320 -0.187 0.739
O 1.885 -0.493 -2.025
C -3.329 1.221 0.430
H 1.375 -1.134 -1.514
H -3.526 0.631 -1.633
H 0.621 1.119 -0.408
C -0.122 -0.852 1.290
H 1.050 -2.449 0.775
H 1.978 1.567 0.625
H -1.371 -0.865 -1.298
H -4.156 1.893 0.582
S -2.254 0.876 1.719
C 2.502 0.365 -1.083
H 3.400 -0.103 -0.663
N 0.689 -1.615 0.332
C -2.980 0.553 -0.706
C 1.547 0.754 0.038
C -1.823 -0.257 -0.530
H -0.248 -1.292 2.271
H 2.819 1.252 -1.629
SMILES: OCC[C@@H]1N[C@@H]1c1cccs1